**Reaction energies (computed, gas phase, 298.15 K, ±0.7 kcal/mol)**

| reaction | type | heat of reaction (kcal/mol) | Gibbs energy of reaction (kcal/mol) |
| --- | --- | --- | --- |
| C#Cc1ncccc1C(C)=O + water (O) ⇌ C#Cc1ncccc1C(C)(O)O | hydration of the carbonyl group | -4.2 | 7.6 |
| C#Cc1ncccc1C(C)=O + hydrogen ([H][H]) ⇌ C=Cc1ncccc1C(C)=O | hydrogenation of the C#C bond to C=C | -43.0 | -34.4 |
| C#Cc1ncccc1C(C)=O + nitric acid (O[N+](=O)[O-]) ⇌ C#Cc1ncc([N+](=O)[O-])cc1C(C)=O + water (O) | nitration of the aromatic ring with nitric acid | -26.6 | -25.4 |
| C#Cc1ncccc1C(C)=O + nitric acid (O[N+](=O)[O-]) ⇌ C#Cc1nc([N+](=O)[O-])ccc1C(C)=O + water (O) | nitration of the aromatic ring with nitric acid | -27.0 | -25.7 |
| C#Cc1ncccc1C(C)C + methane (C) ⇌ C#Cc1ncccc1C + propane (CCC) | exchange of groups with methane | 3.1 | 1.0 |
| C#Cc1ncccc1C(C)C + chlorine (ClCl) ⇌ C#Cc1ncc(Cl)cc1C(C)C + hydrogen chloride (Cl) | chlorination of the aromatic ring | -28.8 | -28.3 |
| C#Cc1ncccc1C(C)C + methane (C) ⇌ acetylene (C#C) + Cc1ncccc1C(C)C | exchange of groups with methane | 6.2 | 6.1 |
| C#Cc1ncccc1C(C)C + nitric acid (O[N+](=O)[O-]) ⇌ C#Cc1ncc([N+](=O)[O-])cc1C(C)C + water (O) | nitration of the aromatic ring with nitric acid | -28.6 | -27.3 |
| C#Cc1ncccc1C(F)(F)F + chlorine (ClCl) ⇌ C#Cc1nccc(Cl)c1C(F)(F)F + hydrogen chloride (Cl) | chlorination of the aromatic ring | -22.8 | -22.0 |
| C#Cc1ncccc1C(F)(F)F + methane (C) ⇌ acetylene (C#C) + Cc1ncccc1C(F)(F)F | exchange of groups with methane | 2.9 | 2.6 |
| C#Cc1ncccc1C(F)(F)F + methane (C) ⇌ C#Cc1ncccc1C + fluoroform (FC(F)F) | exchange of groups with methane | 1.0 | -1.1 |
| C#Cc1ncccc1C(F)(F)F + chlorine (ClCl) ⇌ C#Cc1ncc(Cl)cc1C(F)(F)F + hydrogen chloride (Cl) | chlorination of the aromatic ring | -27.5 | -27.0 |
| C#Cc1ncccc1C(N)=O + methane (C) ⇌ acetylene (C#C) + Cc1ncccc1C(N)=O | exchange of groups with methane | 6.0 | 5.5 |
| C#Cc1ncccc1C(N)=O + hydrogen ([H][H]) ⇌ C=Cc1ncccc1C(N)=O | hydrogenation of the C#C bond to C=C | -41.9 | -33.2 |
| C#Cc1ncccc1C(N)=O + chlorine (ClCl) ⇌ C#Cc1nccc(Cl)c1C(N)=O + hydrogen chloride (Cl) | chlorination of the aromatic ring | -24.5 | -24.5 |
| C#Cc1ncccc1C(N)=O + nitric acid (O[N+](=O)[O-]) ⇌ C#Cc1ncc([N+](=O)[O-])cc1C(N)=O + water (O) | nitration of the aromatic ring with nitric acid | -26.5 | -25.2 |